# Deprotonation enthalpies, computed (gas phase, 298.15 K, ±2 kJ/mol)

## CC(=O)NCC(=O)OCBr

ion formed: atom | deprotonation enthalpy (kJ/mol)
CC(=O)N[CH-]C(=O)OCBr: C | 1453
CC(=O)[N-]CC(=O)OCBr: N | 1462
[CH2-]C(=O)NCC(=O)OCBr: C | 1538

## NC(=O)N1CC(Br)CC1=O

[NH-]C(=O)N1CC(Br)CC1=O: N | 1484